**Computed conformers (gas phase, atoms numbered as in the SMILES, hydrogens last, ±0.1 kcal/mol)**

**CCc1ccccc1C[C@H]1CC[C@@H]1CC**

{"conformer": "1", "shape": "C1-C2-C3-C4 -96°; C7-C8-C9-C10 -74°; C8-C9-C10-C11 -176°; C12-C13-C14-C15 66°", "energy_above_the_lowest_kcal_per_mol": 0.00}
{"conformer": "2", "shape": "C1-C2-C3-C4 5°; C7-C8-C9-C10 -91°; C8-C9-C10-C11 71°; C12-C13-C14-C15 -171°", "energy_above_the_lowest_kcal_per_mol": 0.63}
{"conformer": "3", "shape": "C1-C2-C3-C4 95°; C7-C8-C9-C10 74°; C8-C9-C10-C11 70°; C12-C13-C14-C15 68°", "energy_above_the_lowest_kcal_per_mol": 0.64}
{"conformer": "4", "shape": "C1-C2-C3-C4 0°; C7-C8-C9-C10 -74°; C8-C9-C10-C11 -177°; C12-C13-C14-C15 67°", "energy_above_the_lowest_kcal_per_mol": 0.88}
{"conformer": "5", "shape": "C1-C2-C3-C4 90°; C7-C8-C9-C10 -55°; C8-C9-C10-C11 -175°; C12-C13-C14-C15 67°", "energy_above_the_lowest_kcal_per_mol": 0.91}

**NCOC(=O)[C@H](N)C(F)(F)F**

{"conformer": "1", "shape": "H12-N1-C2-O3 -61°; N1-C2-O3-C4 179°; C2-O3-C4-O5 2°; O3-C4-C6-N7 -148°; C4-C6-N7-H17 -47°", "energy_above_the_lowest_kcal_per_mol": 0.00}
{"conformer": "2", "shape": "H12-N1-C2-O3 -62°; N1-C2-O3-C4 177°; C2-O3-C4-O5 3°; O3-C4-C6-N7 -152°; C4-C6-N7-H17 78°", "energy_above_the_lowest_kcal_per_mol": 0.83}
{"conformer": "3", "shape": "H12-N1-C2-O3 -61°; N1-C2-O3-C4 174°; C2-O3-C4-O5 4°; O3-C4-C6-N7 -154°; C4-C6-N7-H17 78°", "energy_above_the_lowest_kcal_per_mol": 0.84}
{"conformer": "4", "shape": "H12-N1-C2-O3 -62°; N1-C2-O3-C4 -178°; C2-O3-C4-O5 -2°; O3-C4-C6-N7 52°; C4-C6-N7-H17 70°", "energy_above_the_lowest_kcal_per_mol": 1.95}
{"conformer": "5", "shape": "H12-N1-C2-O3 -62°; N1-C2-O3-C4 -179°; C2-O3-C4-O5 -1°; O3-C4-C6-N7 -45°; C4-C6-N7-H17 169°", "energy_above_the_lowest_kcal_per_mol": 3.17}

**C=C[C@H](CO)c1cc(SC(C(F)(F)F)C(F)(F)F)nnc1O**

{"conformer": "1", "shape": "C1-C2-C3-C4 17°; C2-C3-C4-O5 65°; C3-C4-O5-H29 -55°; C2-C3-C6-C7 27°; C7-C8-S9-C10 -174°", "energy_above_the_lowest_kcal_per_mol": 0.00}
{"conformer": "2", "shape": "C1-C2-C3-C4 -127°; C2-C3-C4-O5 -62°; C3-C4-O5-H29 -175°; C2-C3-C6-C7 21°; C7-C8-S9-C10 178°", "energy_above_the_lowest_kcal_per_mol": 0.10}
{"conformer": "3", "shape": "C1-C2-C3-C4 -115°; C2-C3-C4-O5 179°; C3-C4-O5-H29 175°; C2-C3-C6-C7 -119°; C7-C8-S9-C10 -174°", "energy_above_the_lowest_kcal_per_mol": 0.29}
{"conformer": "4", "shape": "C1-C2-C3-C4 -122°; C2-C3-C4-O5 -179°; C3-C4-O5-H29 -173°; C2-C3-C6-C7 100°; C7-C8-S9-C10 -177°", "energy_above_the_lowest_kcal_per_mol": 0.68}
{"conformer": "5", "shape": "C1-C2-C3-C4 -130°; C2-C3-C4-O5 60°; C3-C4-O5-H29 70°; C2-C3-C6-C7 20°; C7-C8-S9-C10 177°", "energy_above_the_lowest_kcal_per_mol": 1.01}

**COc1ccc(OC(=O)CC(=O)O)cc1**

{"conformer": "1", "shape": "C1-O2-C3-C4 -180°; C5-C6-O7-C8 73°; C6-O7-C8-O9 0°; O7-C8-C10-C11 172°; C8-C10-C11-O12 -173°; hydrogen bond O13-H···O9 1.75 Å", "energy_above_the_lowest_kcal_per_mol": 0.00}
{"conformer": "2", "shape": "C1-O2-C3-C4 1°; C5-C6-O7-C8 -70°; C6-O7-C8-O9 -7°; O7-C8-C10-C11 -80°; C8-C10-C11-O12 -4°", "energy_above_the_lowest_kcal_per_mol": 0.15}
{"conformer": "3", "shape": "C1-O2-C3-C4 -1°; C5-C6-O7-C8 117°; C6-O7-C8-O9 -8°; O7-C8-C10-C11 -79°; C8-C10-C11-O12 -6°", "energy_above_the_lowest_kcal_per_mol": 0.19}
{"conformer": "4", "shape": "C1-O2-C3-C4 2°; C5-C6-O7-C8 -59°; C6-O7-C8-O9 -2°; O7-C8-C10-C11 -51°; C8-C10-C11-O12 131°", "energy_above_the_lowest_kcal_per_mol": 0.81}
{"conformer": "5", "shape": "C1-O2-C3-C4 179°; C5-C6-O7-C8 -88°; C6-O7-C8-O9 0°; O7-C8-C10-C11 -178°; C8-C10-C11-O12 -100°", "energy_above_the_lowest_kcal_per_mol": 0.90}

**CC#CCC(=O)CC(O)O**

{"conformer": "1", "shape": "C3-C4-C5-O6 130°; C4-C5-C7-C8 -121°; C5-C7-C8-O9 -64°; C7-C8-O9-H19 42°; C7-C8-O10-H20 -170°; hydrogen bond O9-H···O6 1.98 Å", "energy_above_the_lowest_kcal_per_mol": 0.00}
{"conformer": "2", "shape": "C3-C4-C5-O6 5°; C4-C5-C7-C8 -121°; C5-C7-C8-O9 -63°; C7-C8-O9-H19 41°; C7-C8-O10-H20 -170°; hydrogen bond O9-H···O6 1.97 Å", "energy_above_the_lowest_kcal_per_mol": 0.92}
{"conformer": "3", "shape": "C3-C4-C5-O6 -123°; C4-C5-C7-C8 -148°; C5-C7-C8-O9 -59°; C7-C8-O9-H19 48°; C7-C8-O10-H20 -172°; hydrogen bond O9-H···O6 1.95 Å", "energy_above_the_lowest_kcal_per_mol": 0.93}
{"conformer": "4", "shape": "C3-C4-C5-O6 147°; C4-C5-C7-C8 -170°; C5-C7-C8-O9 -66°; C7-C8-O9-H19 59°; C7-C8-O10-H20 -65°; hydrogen bond O9-H···O6 2.17 Å; hydrogen bond O10-H···O6 2.26 Å", "energy_above_the_lowest_kcal_per_mol": 1.77}
{"conformer": "5", "shape": "C3-C4-C5-O6 -119°; C4-C5-C7-C8 -171°; C5-C7-C8-O9 -179°; C7-C8-O9-H19 171°; C7-C8-O10-H20 65°; hydrogen bond O10-H···O6 2.09 Å", "energy_above_the_lowest_kcal_per_mol": 2.10}

**C[C@](O)(C#N)c1ccc(C#N)cc1**

{"conformer": "1", "shape": "C1-C2-O3-H17 -179°; C1-C2-C6-C7 -79°", "energy_above_the_lowest_kcal_per_mol": 0.00}
{"conformer": "2", "shape": "C1-C2-O3-H17 -55°; C1-C2-C6-C7 80°", "energy_above_the_lowest_kcal_per_mol": 0.83}
{"conformer": "3", "shape": "C1-C2-O3-H17 69°; C1-C2-C6-C7 7°", "energy_above_the_lowest_kcal_per_mol": 3.13}